Proton affinities, calculated (gas phase, 298.15 K, ±0.02 eV):

CC(=O)CC(=O)CC(=O)O:

ion formed	atom	proton affinity (eV)
CC(=[OH+])CC(=O)CC(=O)O	O	8.938
CC(=O)CC(=O)CC(O)=[OH+]	O	8.874
CC(=O)CC(=[OH+])CC(=O)O	O	8.869

C=CCC(=O)CCC(=O)OC(C)=O:

ion formed	atom	proton affinity (eV)
C=CCC(=[OH+])CCC(=O)OC(C)=O	O	9.120
C=CCC(=O)CCC(=O)OC(C)=[OH+]	O	9.067

CCc1ncc(F)cn1:

ion formed	atom	proton affinity (eV)
CCc1ncc(F)c[nH+]1	N	9.219

OB(O)OCC(F)F:

ion formed	atom	proton affinity (eV)
OB(O)[OH+]CC(F)F	O	7.845
OB([OH2+])OCC(F)F	O	7.834